Computed heats of reaction (gas phase, 298.15 K, from a machine-learned potential, ±0.7 kcal/mol)

reaction	type	heat of reaction (kcal/mol)
Nc1c(Cl)cccc1Br + Cl -> Nc1ccccc1Br + ClCl	reverse of the chlorination of the aromatic ring	30.0
Nc1c(Br)cccc1[N+](=O)[O-] + O -> Nc1ccccc1Br + O[N+](=O)[O-]	reverse of the nitration of the aromatic ring with nitric acid	31.0
Nc1ccccc1Cl + Br -> Nc1ccccc1Br + Cl	reverse of the exchange of bromine for chlorine	-1.2
Nc1cccc([N+](=O)[O-])c1Br + O -> Nc1ccccc1Br + O[N+](=O)[O-]	reverse of the nitration of the aromatic ring with nitric acid	23.8
Nc1ccc(Cl)cc1Br + Cl -> Nc1ccccc1Br + ClCl	reverse of the chlorination of the aromatic ring	28.4
O=C(O)CNC(=O)c1cccc(CCCl)c1 -> C=Cc1cccc(C(=O)NCC(=O)O)c1 + Cl	reverse of the addition of hydrogen chloride to the C=C bond	12.7
C=Cc1cccc(C(=O)NCC(=O)OC)c1 + O -> C=Cc1cccc(C(=O)NCC(=O)O)c1 + CO	reverse of the esterification with methanol	5.2
C=Cc1cccc(C(=O)NCC(=O)NC)c1 + O -> C=Cc1cccc(C(=O)NCC(=O)O)c1 + CN	reverse of the condensation of the acid with methylamine	8.1
O=C(O)CNC(=O)c1cccc(CCBr)c1 -> C=Cc1cccc(C(=O)NCC(=O)O)c1 + Br	reverse of the addition of hydrogen bromide to the C=C bond	14.7
C=Cc1cccc(C(=O)O)c1 + NCC(=O)O -> C=Cc1cccc(C(=O)NCC(=O)O)c1 + O	reverse of the hydrolysis of the C(=O)-N bond	-5.1
C=Cc1cc(C(=O)NCC(=O)O)ccc1[N+](=O)[O-] + O -> C=Cc1cccc(C(=O)NCC(=O)O)c1 + O[N+](=O)[O-]	reverse of the nitration of the aromatic ring with nitric acid	25.6
C=C + Cc1cccc(C(=O)NCC(=O)O)c1 -> C=Cc1cccc(C(=O)NCC(=O)O)c1 + C	reverse of the exchange of groups with methane	-6.8
C=Cc1cccc(C(=O)NC(Cl)C(=O)O)c1 + Cl -> C=Cc1cccc(C(=O)NCC(=O)O)c1 + ClCl	reverse of the chlorination of a saturated carbon	26.3
N#CCSC(Cl)C1CC1 + Cl -> N#CCSCC1CC1 + ClCl	reverse of the chlorination of a saturated carbon	29.0
CCCCSCC#N -> N#CCSCC1CC1 + [H][H]	reverse of the opening of the three-membered ring with hydrogen	34.9
CC#N + CSCC1CC1 -> N#CCSCC1CC1 + C	reverse of the exchange of groups with methane	-1.1
CC1CC1 + CSCC#N -> N#CCSCC1CC1 + C	reverse of the exchange of groups with methane	-4.8
N#CCS(=O)CC1CC1 + O -> N#CCSCC1CC1 + OO	reverse of the oxidation of the sulfur atom with hydrogen peroxide	50.8
N#CCSCC1(Cl)CC1 + Cl -> N#CCSCC1CC1 + ClCl	reverse of the chlorination of a saturated carbon	29.0
NC(=O)CSCC1CC1 -> N#CCSCC1CC1 + O	reverse of the addition of water to the C≡N bond	20.1
CC(C)CSCC#N -> N#CCSCC1CC1 + [H][H]	reverse of the opening of the three-membered ring with hydrogen	37.0
O=[N+]([O-])c1cc(C2CO2)n[nH]1 + O -> c1cc(C2CO2)n[nH]1 + O[N+](=O)[O-]	reverse of the nitration of the aromatic ring with nitric acid	26.0
O=[N+]([O-])c1c[nH]nc1C1CO1 + O -> c1cc(C2CO2)n[nH]1 + O[N+](=O)[O-]	reverse of the nitration of the aromatic ring with nitric acid	25.5
OCC(O)c1cc[nH]n1 -> c1cc(C2CO2)n[nH]1 + O	reverse of the opening of the epoxide with water	23.7
Clc1cc(C2CO2)n[nH]1 + Cl -> c1cc(C2CO2)n[nH]1 + ClCl	reverse of the chlorination of the aromatic ring	26.1
ClC1(c2cc[nH]n2)CO1 + Cl -> c1cc(C2CO2)n[nH]1 + ClCl	reverse of the chlorination of a saturated carbon	29.4
ClC1OC1c1cc[nH]n1 + Cl -> c1cc(C2CO2)n[nH]1 + ClCl	reverse of the chlorination of a saturated carbon	30.2
Clc1c[nH]nc1C1CO1 + Cl -> c1cc(C2CO2)n[nH]1 + ClCl	reverse of the chlorination of the aromatic ring	24.5
OCCc1cc(-c2ccc(Cl)c(Cl)c2)[nH]n1 + Cl -> OCCc1cc(-c2ccc(Cl)cc2)[nH]n1 + ClCl	reverse of the chlorination of the aromatic ring	26.9
O=[N+]([O-])c1c(CCO)n[nH]c1-c1ccc(Cl)cc1 + O -> OCCc1cc(-c2ccc(Cl)cc2)[nH]n1 + O[N+](=O)[O-]	reverse of the nitration of the aromatic ring with nitric acid	26.5
C=Cc1cc(-c2ccc(Cl)cc2)[nH]n1 + O -> OCCc1cc(-c2ccc(Cl)cc2)[nH]n1	reverse of the loss of water	-8.4
OCCc1n[nH]c(-c2ccc(Cl)cc2)c1Cl + Cl -> OCCc1cc(-c2ccc(Cl)cc2)[nH]n1 + ClCl	reverse of the chlorination of the aromatic ring	26.9
O=CCc1cc(-c2ccc(Cl)cc2)[nH]n1 + [H][H] -> OCCc1cc(-c2ccc(Cl)cc2)[nH]n1	reverse of the loss of hydrogen from the alcohol	-19.3
OC(Cl)Cc1cc(-c2ccc(Cl)cc2)[nH]n1 + Cl -> OCCc1cc(-c2ccc(Cl)cc2)[nH]n1 + ClCl	reverse of the chlorination of a saturated carbon	35.2
CCc1cc(-c2ccc(Cl)cc2)[nH]n1 + CO -> OCCc1cc(-c2ccc(Cl)cc2)[nH]n1 + C	reverse of the exchange of groups with methane	-8.0
C1CC(CNCC2CO2)C1 + O=CO -> O=CN(CC1CCC1)CC1CO1 + O	reverse of the hydrolysis of the C(=O)-N bond	-8.9
CCCCCN(C=O)CC1CO1 -> O=CN(CC1CCC1)CC1CO1 + [H][H]	reverse of the opening of the four-membered ring with hydrogen	32.6
CCC(C)CN(C=O)CC1CO1 -> O=CN(CC1CCC1)CC1CO1 + [H][H]	reverse of the opening of the four-membered ring with hydrogen	34.8
CC1CCC1 + CN(C=O)CC1CO1 -> O=CN(CC1CCC1)CC1CO1 + C	reverse of the exchange of groups with methane	-4.5
O=CN(CC(O)CO)CC1CCC1 -> O=CN(CC1CCC1)CC1CO1 + O	reverse of the opening of the epoxide with water	24.2
O=CN(CC1CCC1)C(Cl)C1CO1 + Cl -> O=CN(CC1CCC1)CC1CO1 + ClCl	reverse of the chlorination of a saturated carbon	29.3
O=CN(CC1CC(Cl)C1)CC1CO1 + Cl -> O=CN(CC1CCC1)CC1CO1 + ClCl	reverse of the chlorination of a saturated carbon	31.1
CC1CO1 + CN(C=O)CC1CCC1 -> O=CN(CC1CCC1)CC1CO1 + C	reverse of the exchange of groups with methane	-4.4